**Computed electron affinities of radicals (gas phase, 298.15 K, from a machine-learned potential, ±0.03 eV)**

| radical | anion | electron affinity (eV) |
| --- | --- | --- |
| CC(=O)Nc1cccc2ccc(C[NH])cc12 | CC(=O)Nc1cccc2ccc(C[NH-])cc12 | 1.476 |
| [CH2]C(=O)Nc1cccc2ccc(N)cc12 | [CH2-]C(=O)Nc1cccc2ccc(N)cc12 | 1.935 |
| [CH2]C(=O)Nc1cccc2ccc(N(C)C)cc12 | [CH2-]C(=O)Nc1cccc2ccc(N(C)C)cc12 | 1.967 |
| [CH2]C(=O)Nc1cccc2ccc(CN)cc12 | [CH2-]C(=O)Nc1cccc2ccc(CN)cc12 | 2.033 |
| [CH2]C(=O)Nc1cccc2ccc(O)cc12 | [CH2-]C(=O)Nc1cccc2ccc(O)cc12 | 2.041 |
| [CH2]C(=O)Nc1cccc2ccc(OC(C)=O)cc12 | [CH2-]C(=O)Nc1cccc2ccc(OC(C)=O)cc12 | 2.041 |
| [CH2]C(=O)Nc1cccc2ccc(CO)cc12 | [CH2-]C(=O)Nc1cccc2ccc(CO)cc12 | 2.101 |
| CC(=O)Nc1cccc2ccc([NH])cc12 | CC(=O)Nc1cccc2ccc([NH-])cc12 | 2.162 |
| [CH2]C(=O)Nc1cccc2ccc(S(C)(=O)=O)cc12 | [CH2-]C(=O)Nc1cccc2ccc(S(C)(=O)=O)cc12 | 2.277 |
| [CH2]C(=O)Nc1cccc2ccc(C=O)cc12 | [CH2-]C(=O)Nc1cccc2ccc(C=O)cc12 | 2.297 |
| [CH2]C(=O)Oc1ccc2cccc(C(C)C)c2c1 | [CH2-]C(=O)Oc1ccc2cccc(C(C)C)c2c1 | 2.318 |
| [CH2]C(=O)c1cccc2ccc(OC(C)=O)cc12 | [CH2-]C(=O)c1cccc2ccc(OC(C)=O)cc12 | 2.371 |
| [CH2]C(=O)Oc1ccc2cccc(C(C)=O)c2c1 | [CH2-]C(=O)Oc1ccc2cccc(C(C)=O)c2c1 | 2.377 |
| [CH2]C(=O)Oc1ccc2cccc(C(=O)O)c2c1 | [CH2-]C(=O)Oc1ccc2cccc(C(=O)O)c2c1 | 2.463 |
| [CH2]C(=O)Oc1ccc2cccc(C#N)c2c1 | [CH2-]C(=O)Oc1ccc2cccc(C#N)c2c1 | 2.519 |
| CC(=O)[N]c1cccc2ccc(N)cc12 | CC(=O)[N-]c1cccc2ccc(N)cc12 | 2.527 |
| [CH2]C(=O)Oc1ccc2cccc(NC(C)=O)c2c1 | [CH2-]C(=O)Oc1ccc2cccc(NC(C)=O)c2c1 | 2.532 |
| CC(=O)[N]c1cccc2ccc(N(C)C)cc12 | CC(=O)[N-]c1cccc2ccc(N(C)C)cc12 | 2.555 |
| CC(=O)Nc1cccc2ccc(C[O])cc12 | CC(=O)Nc1cccc2ccc(C[O-])cc12 | 2.570 |
| CC(=O)Nc1cccc2ccc([O])cc12 | CC(=O)Nc1cccc2ccc([O-])cc12 | 2.631 |
| [CH2]S(=O)(=O)c1ccc2cccc(NC(C)=O)c2c1 | [CH2-]S(=O)(=O)c1ccc2cccc(NC(C)=O)c2c1 | 2.653 |
| CC(=O)[N]c1cccc2ccc(O)cc12 | CC(=O)[N-]c1cccc2ccc(O)cc12 | 2.660 |
| CC(=O)[N]c1cccc2ccc(CN)cc12 | CC(=O)[N-]c1cccc2ccc(CN)cc12 | 2.707 |
| CC(=O)[N]c1cccc2ccc(OC(C)=O)cc12 | CC(=O)[N-]c1cccc2ccc(OC(C)=O)cc12 | 2.783 |
| CC(=O)[N]c1cccc2ccc(CO)cc12 | CC(=O)[N-]c1cccc2ccc(CO)cc12 | 2.809 |
| CC(=O)[N]c1cccc2ccc(C=O)cc12 | CC(=O)[N-]c1cccc2ccc(C=O)cc12 | 3.014 |
| CC(=O)[N]c1cccc2ccc(S(C)(=O)=O)cc12 | CC(=O)[N-]c1cccc2ccc(S(C)(=O)=O)cc12 | 3.070 |
| CC(=O)Oc1ccc2cccc(C([O])=O)c2c1 | CC(=O)Oc1ccc2cccc(C(=O)[O-])c2c1 | 3.799 |